Conformers of Nc1ncccc1C1CCC1, calculated (gas phase, atoms numbered as in the SMILES, hydrogens last, ±0.1 kcal/mol)

conformer	shape	energy above the lowest (kcal/mol)
1	H12-N1-C2-N3 -150°; C6-C7-C8-C9 116°	0.00
2	H12-N1-C2-N3 150°; C6-C7-C8-C9 -3°	1.11
3	H12-N1-C2-N3 -150°; C6-C7-C8-C9 122°	2.39